Computed electron affinities of radicals (isolated molecules, 298.15 K, machine-learned potential, ±0.02 eV):

{"radical": "[CH2]C(=O)c1nc2ccc(Cl)cc2[nH]1", "anion": "[CH2-]C(=O)c1nc2ccc(Cl)cc2[nH]1", "electron_affinity_ev": 2.614}
{"radical": "CC(=O)C1=Nc2ccc(Cl)cc2[N]1", "anion": "CC(=O)c1nc2ccc(Cl)cc2[n-]1", "electron_affinity_ev": 3.749}